## Computed conformers (isolated molecules, atoms numbered as in the SMILES, hydrogens last, from a machine-learned potential, ±0.4 kJ/mol)

### CN1CCN(Cc2ccccc2)CC1

| conformer | shape | energy above the lowest (kJ/mol) |
| --- | --- | --- |
| 1 | C4-N5-C6-C7 172°; N5-C6-C7-C8 -56°; C1 on N2 equatorial; C6 on N5 equatorial | 0.00 |
| 2 | C4-N5-C6-C7 -63°; N5-C6-C7-C8 -89°; C1 on N2 equatorial; C6 on N5 equatorial | 5.91 |
| 3 | C4-N5-C6-C7 172°; N5-C6-C7-C8 124°; C1 on N2 axial; C6 on N5 equatorial | 14.81 |
| 4 | C4-N5-C6-C7 -64°; N5-C6-C7-C8 88°; C1 on N2 axial; C6 on N5 equatorial | 19.74 |

### CN1CCN(Cl)CC1

| conformer | shape | energy above the lowest (kJ/mol) |
| --- | --- | --- |
| 1 | C1 on N2 equatorial; Cl6 on N5 equatorial | 0.00 |
| 2 | C1 on N2 equatorial; Cl6 on N5 axial | 6.21 |
| 3 | C1 on N2 axial; Cl6 on N5 axial | 22.04 |

### CN1CCN(N(C)C)CC1

| conformer | shape | energy above the lowest (kJ/mol) |
| --- | --- | --- |
| 1 | C4-N5-N6-C7 -83°; C1 on N2 equatorial; N6 on N5 equatorial | 0.00 |
| 2 | C4-N5-N6-C7 43°; C1 on N2 axial; N6 on N5 equatorial | 14.38 |
| 3 | C4-N5-N6-C7 -179°; C1 on N2 equatorial; N6 on N5 equatorial | 15.56 |
| 4 | C4-N5-N6-C7 83°; C1 on N2 equatorial; N6 on N5 axial | 22.83 |
| 5 | C4-N5-N6-C7 -179°; C1 on N2 equatorial; N6 on N5 axial | 23.00 |

### CN1CCN(S)CC1

| conformer | shape | energy above the lowest (kJ/mol) |
| --- | --- | --- |
| 1 | C4-N5-S6-H16 -66°; C1 on N2 equatorial; S6 on N5 axial | 0.00 |
| 2 | C4-N5-S6-H16 117°; C1 on N2 equatorial; S6 on N5 equatorial | 2.36 |
| 3 | C4-N5-S6-H16 -117°; C1 on N2 equatorial; S6 on N5 axial | 6.26 |
| 4 | C4-N5-S6-H16 -66°; C1 on N2 axial; S6 on N5 axial | 16.73 |
| 5 | C4-N5-S6-H16 68° | 28.95 |